Calculated heats of reaction (isolated molecules, 298.15 K, ±0.03 eV)

reaction: type, ΔH (eV), ΔG (eV)
- NCSC1CCCC1 + chlorine (ClCl) -> NCSC1(Cl)CCCC1 + hydrogen chloride (Cl): chlorination of a saturated carbon, -1.375, -1.335
- NCSC1CCCC1 + hydrogen peroxide (OO) -> NCS(=O)C1CCCC1 + water (O): oxidation of the sulfur atom with hydrogen peroxide, -2.369, -2.271
- NCSC1CCCC1 + chlorine (ClCl) -> NCSC1CCC(Cl)C1 + hydrogen chloride (Cl): chlorination of a saturated carbon, -1.405, -1.354